Reaction energies, calculated (gas phase, 298.15 K, ±1.2 kcal/mol):

reaction	type	heat of reaction (kcal/mol)	ΔG (kcal/mol)
CSC12CCc3c[nH]cc3CC1CC(CCCc1nc[nH]n1)C2 + hydrogen peroxide, OO ⇌ CS(=O)C12CCc3c[nH]cc3CC1CC(CCCc1nc[nH]n1)C2 + water, O	oxidation of the sulfur atom with hydrogen peroxide	-51.0	-49.3